Deprotonation enthalpies (calculated, isolated molecules, 298.15 K, ±0.02 eV)

**COCC1CCN1**

| ion formed | atom | deprotonation enthalpy (eV) |
| --- | --- | --- |
| COCC1CC[N-]1 | N | 16.856 |

**C#Cc1cnccc1N**

| ion formed | atom | deprotonation enthalpy (eV) |
| --- | --- | --- |
| C#Cc1cnccc1[NH-] | N | 15.237 |
| [C-]#Cc1cnccc1N | C | 15.793 |

**CC(C)C1NC1S(C)=O**

| ion formed | atom | deprotonation enthalpy (eV) |
| --- | --- | --- |
| CC(C)C1[N-]C1S(C)=O | N | 15.855 |
| [CH2-]S(=O)C1NC1C(C)C | C | 15.951 |
| CC(C)C1N[C-]1S(C)=O | C | 16.237 |

**C=CS(=O)(=O)CCCO**

| ion formed | atom | deprotonation enthalpy (eV) |
| --- | --- | --- |
| C=CS(=O)(=O)[CH-]CCO | C | 15.488 |
| C=CS(=O)(=O)CCC[O-] | O | 15.632 |